## Computed conformers of CC(=O)N[C@@H]1CCC=C[C@H]1C(=O)O (gas phase, atoms numbered as in the SMILES, hydrogens last, ±0.1 kcal/mol)

conformer: shape, relative energy (kcal/mol)
1: C1-C2-N4-C5 176°; C2-N4-C5-C6 62°; C9-C10-C11-O12 118°; C10-C11-O13-H26 179°, 0.00
2: C1-C2-N4-C5 172°; C2-N4-C5-C6 64°; C9-C10-C11-O12 117°; C10-C11-O13-H26 179°, 0.01
3: C1-C2-N4-C5 -177°; C2-N4-C5-C6 -165°; C9-C10-C11-O12 115°; C10-C11-O13-H26 179°, 0.56
4: C1-C2-N4-C5 -178°; C2-N4-C5-C6 -165°; C9-C10-C11-O12 115°; C10-C11-O13-H26 179°, 0.81
5: C1-C2-N4-C5 -176°; C2-N4-C5-C6 -76°; C9-C10-C11-O12 30°; C10-C11-O13-H26 -177°, 1.30